# Conformers of C#C[C@@H](O)S (computed, gas phase, atoms numbered as in the SMILES, hydrogens last, ±0.004 eV)

conformer: shape | ΔE (eV)
- 1: C2-C3-O4-H8 61°; C2-C3-S5-H9 176° | 0.000
- 2: C2-C3-O4-H8 61°; C2-C3-S5-H9 -34° | 0.041
- 3: C2-C3-O4-H8 170°; C2-C3-S5-H9 -53° | 0.045
- 4: C2-C3-O4-H8 -38°; C2-C3-S5-H9 -52° | 0.098
- 5: C2-C3-O4-H8 -42°; C2-C3-S5-H9 172° | 0.117